# Reaction thermochemistry, computed (gas phase, 298.15 K, ±0.5 kcal/mol)

{"reaction": "CN1CC1C=O + [H][H] -> CN1CC1CO", "type": "reverse of the loss of hydrogen from the alcohol", "delta_h_kcal_per_mol": -18.5, "gibbs_energy_of_reaction_kcal_per_mol": -9.3, "log10_k": 6.8}
{"reaction": "OCC1CN1CCl + Cl -> CN1CC1CO + ClCl", "type": "reverse of the chlorination of a saturated carbon", "delta_h_kcal_per_mol": 29.2, "gibbs_energy_of_reaction_kcal_per_mol": 29.0, "log10_k": -21.2}